Electron affinities of radicals, computed (isolated molecules, 298.15 K, ±0.4 kcal/mol):

{"radical": "C=CC(=O)[CH]C#CC", "anion": "C=CC(=O)[CH-]C#CC", "electron_affinity_kcal_per_mol": 48.2}
{"radical": "C=CCC[S]", "anion": "C=CCC[S-]", "electron_affinity_kcal_per_mol": 48.6}
{"radical": "[CH2]S(N)(=O)=O", "anion": "[CH2-]S(N)(=O)=O", "electron_affinity_kcal_per_mol": 49.2}
{"radical": "[O]Cc1cocc1CO", "anion": "[O-]Cc1cocc1CO", "electron_affinity_kcal_per_mol": 66.0}
{"radical": "[C]#CCC1CC1CC", "anion": "[C-]#CCC1CC1CC", "electron_affinity_kcal_per_mol": 68.2}
{"radical": "CS([NH])(=O)=O", "anion": "CS([NH-])(=O)=O", "electron_affinity_kcal_per_mol": 73.0}